Acidities, calculated (isolated molecules, 298.15 K, from a machine-learned potential, ±0.02 eV)

CSCOC(=O)NCN

ion formed	atom	deprotonation enthalpy (eV)
CSCOC(=O)[N-]CN	N	15.211
CSCOC(=O)NC[NH-]	N	16.422

N#CCC(O)CC#N

ion formed	atom	deprotonation enthalpy (eV)
N#CCC([O-])CC#N	O	15.089
N#C[CH-]C(O)CC#N	C	15.308

CN(C)c1ncccc1CN

ion formed	atom	deprotonation enthalpy (eV)
CN(C)c1ncccc1C[NH-]	N	16.679